## Geometry, calculated (gas phase, Å, at the energy minimum)

### CC(C)C[C@H](C(=O)NCN(C)C)N(C)C, C11H25N3O

40
C11H25N3O
C 1.2526 1.6585 -3.3961
C 0.8700 0.2706 -2.8940
C 0.5242 -0.6358 -4.0678
C -0.3083 0.3396 -1.9194
C 0.0734 0.8790 -0.5381
C 0.6582 -0.2404 0.3353
O 1.1308 -1.2581 -0.1450
N 0.6435 0.0378 1.6593
C 1.1480 -0.8581 2.6620
N 0.0776 -1.5297 3.3820
C 0.6140 -2.1718 4.5692
C -0.5799 -2.5141 2.5367
N -0.9731 1.5972 0.1945
C -1.2119 2.9219 -0.3504
C -2.2159 0.8437 0.2798
H 0.4328 2.0897 -3.9754
H 1.4816 2.3472 -2.5817
H 2.1289 1.6114 -4.0422
H 1.7170 -0.1670 -2.3623
H 1.3443 -0.6826 -4.7848
H -0.3578 -0.2618 -4.5932
H 0.3117 -1.6486 -3.7267
H -0.7404 -0.6554 -1.8072
H -1.0783 0.9821 -2.3584
H 0.8924 1.5952 -0.6569
H 0.1081 0.8498 1.9259
H 1.7262 -0.2887 3.3898
H 1.8151 -1.5654 2.1542
H 1.0708 -1.4257 5.2178
H 1.3689 -2.9368 4.3307
H -0.1950 -2.6531 5.1154
H -1.4204 -2.9472 3.0764
H -0.9542 -2.0397 1.6330
H 0.1032 -3.3212 2.2352
H -1.9301 3.4430 0.2811
H -1.6121 2.9029 -1.3736
H -0.2821 3.4888 -0.3561
H -2.9015 1.3658 0.9456
H -2.0232 -0.1435 0.6978
H -2.7091 0.7200 -0.6923

Rotational constants (GHz): 0.930, 0.307, 0.266

### CC(C)CNC(=O)[C@H](CO)C(C)(C)C, C11H23NO2

37
C11H23NO2
C 1.6881 -2.7344 -1.3420
C 2.2969 -2.4676 0.0273
C 3.7879 -2.7783 0.0326
C 2.0871 -1.0182 0.4591
N 0.6910 -0.6384 0.5478
C 0.0732 0.1207 -0.3856
O 0.6680 0.5516 -1.3706
C -1.4009 0.4085 -0.1562
C -2.1052 0.3566 -1.5174
O -1.7417 1.3982 -2.3933
C -1.6314 1.7047 0.6785
C -1.3000 1.4141 2.1446
C -3.1026 2.1072 0.5870
C -0.7660 2.8763 0.2121
H 0.6206 -2.5180 -1.3549
H 1.8258 -3.7774 -1.6262
H 2.1618 -2.1065 -2.0975
H 1.8043 -3.1132 0.7626
H 3.9687 -3.8208 -0.2257
H 4.3058 -2.1575 -0.7005
H 4.2342 -2.5899 1.0094
H 2.5475 -0.3474 -0.2652
H 2.5579 -0.8487 1.4290
H 0.1381 -0.9909 1.3077
H -1.8250 -0.4166 0.4289
H -1.8936 -0.6201 -1.9689
H -3.1818 0.4211 -1.3758
H -0.7766 1.3581 -2.4370
H -1.5050 2.2953 2.7534
H -1.9063 0.5920 2.5318
H -0.2472 1.1626 2.2746
H -3.7597 1.2816 0.8683
H -3.3596 2.4294 -0.4207
H -3.2977 2.9367 1.2676
H 0.2967 2.6452 0.2870
H -0.9671 3.7411 0.8467
H -0.9865 3.1430 -0.8181

Rotational constants (GHz): 1.234, 0.359, 0.317

### CC(C)CNC(=O)[C@H](Cc1ccccc1)C(=O)O, C14H19NO3

37
C14H19NO3
C 0.8806 -2.0122 1.3988
C -0.5079 -1.9023 2.0171
C -0.4710 -2.2619 3.4964
C -1.0817 -0.5026 1.8566
N -1.2952 -0.1816 0.4550
C -1.5220 1.0690 0.0399
O -1.6166 2.0171 0.8245
C -1.6202 1.2785 -1.4562
C -0.3150 1.9385 -1.9620
C 0.8955 1.0864 -1.6994
C 1.1736 -0.0151 -2.5105
C 2.2814 -0.8178 -2.2620
C 3.1280 -0.5270 -1.1965
C 2.8565 0.5649 -0.3804
C 1.7442 1.3633 -0.6285
C -2.7828 2.1811 -1.8664
O -3.3383 2.0352 -2.9218
O -3.0827 3.1708 -1.0286
H 1.5711 -1.3367 1.9067
H 0.8935 -1.7507 0.3405
H 1.2658 -3.0267 1.4983
H -1.1807 -2.6026 1.5096
H 0.1704 -1.5657 4.0398
H -1.4647 -2.2234 3.9414
H -0.0718 -3.2647 3.6409
H -2.0278 -0.4137 2.3930
H -0.4000 0.2386 2.2791
H -1.1753 -0.9016 -0.2355
H -1.7627 0.3315 -1.9750
H -0.2046 2.9060 -1.4718
H -0.4322 2.1149 -3.0314
H 0.5272 -0.2342 -3.3519
H 2.4900 -1.6611 -2.9055
H 3.9943 -1.1449 -1.0076
H 3.5104 0.7975 0.4485
H 1.5334 2.2126 0.0090
H -2.5625 3.0404 -0.2042

Rotational constants (GHz): 0.480, 0.333, 0.227